# Conformers of C/C=C/C=C/C=C/OC(C)=O, calculated (isolated molecules, atoms numbered as in the SMILES, hydrogens last, machine-learned potential, ±0.4 kJ/mol)

conformer: shape | energy above the lowest (kJ/mol)
1: C2-C3-C4-C5 180°; C4-C5-C6-C7 -180°; C6-C7-O8-C9 -179°; C7-O8-C9-C10 180° | 0.00
2: C2-C3-C4-C5 -180°; C4-C5-C6-C7 -31°; C6-C7-O8-C9 179°; C7-O8-C9-C10 -179° | 13.01
3: C2-C3-C4-C5 -30°; C4-C5-C6-C7 179°; C6-C7-O8-C9 178°; C7-O8-C9-C10 179° | 13.20
4: C2-C3-C4-C5 -180°; C4-C5-C6-C7 -179°; C6-C7-O8-C9 -1°; C7-O8-C9-C10 -180° | 14.08
5: C2-C3-C4-C5 33°; C4-C5-C6-C7 34°; C6-C7-O8-C9 -176°; C7-O8-C9-C10 179° | 25.38